Calculated positions (Å) and forces (eV/Å, ±0.009), distorted molecules. Atoms in the order of the SMILES, hydrogens last

# FC(F)/C=C\c1ccco1

Energy above the relaxed shape: 6.803 eV

atom  x (Å)   y (Å)   z (Å)   Fx (eV/Å)  Fy (eV/Å)  Fz (eV/Å)
F1    0.384   0.350   3.354   0.209      -0.971     4.694
C2    0.560   0.896   2.155   -11.214    5.340      6.091
F3    1.080   2.004   2.318   2.001      5.308      -0.364
C4    -0.797  0.680   1.668   -6.040     4.037      -1.915
C5    -1.308  0.282   0.440   6.295      0.648      4.693
C6    -0.430  -0.139  -0.506  0.734      -3.969     -9.421
C7    -0.678  -0.588  -1.919  -1.106     0.067      3.220
C8    0.617   -1.254  -2.346  -13.467    -0.992     -12.796
C9    1.398   -0.966  -1.511  3.854      2.530      7.914
O10   0.872   -0.449  -0.420  1.020      2.002      4.671
H11   0.971   0.257   1.802   11.004     -12.133    -8.779
H12   -1.644  1.301   2.179   1.837      -1.300     -0.066
H13   -2.187  0.555   0.125   -4.924     0.847      -1.192
H14   -1.729  -0.588  -2.360  1.884      -0.138     0.317
H15   0.511   -1.560  -3.451  1.340      0.023      2.194
H16   2.314   -1.198  -1.414  6.573      -1.299     0.741

# COc1ccc(C/C(=N/O)OC(C)=O)cc1

Energy above the relaxed shape: 0.413 eV

atom  x (Å)   y (Å)   z (Å)   Fx (eV/Å)  Fy (eV/Å)  Fz (eV/Å)
C1    2.875   2.212   -2.722  1.184      0.735      -1.128
O2    3.126   1.343   -1.665  0.572      -0.302     0.013
C3    2.126   1.120   -0.802  -1.411     0.390      -0.135
C4    0.841   1.688   -0.879  0.918      1.638      -2.220
C5    -0.104  1.407   0.064   -1.093     -0.231     0.262
C6    0.117   0.508   1.093   1.573      0.282      -0.436
C7    -0.917  0.174   2.072   -1.991     0.286      0.500
C8    -1.353  -1.232  1.945   -0.855     -2.424     0.979
N9    -1.445  -2.005  2.987   0.502      0.859      -0.589
O10   -1.841  -3.319  2.714   -0.152     1.437      -2.775
O11   -1.601  -1.766  0.691   0.683      -0.021     0.668
C12   -2.409  -1.085  -0.141  -0.430     -0.249     -0.249
C13   -2.269  -1.657  -1.509  -0.399     0.777      -1.169
O14   -3.139  -0.205  0.217   -0.029     0.231      -0.112
C15   1.403   -0.062  1.177   -0.886     0.742      -0.981
C16   2.363   0.239   0.222   1.095      -1.000     1.274
H17   2.079   1.857   -3.375  -0.150     0.009      0.072
H18   3.820   2.263   -3.328  -0.910     -0.140     0.632
H19   2.669   3.226   -2.365  -0.176     -0.126     -0.057
H20   0.579   2.434   -1.706  0.476      -1.250     1.325
H21   -1.079  1.863   -0.055  -0.039     -0.012     0.172
H22   -0.589  0.271   3.087   0.297      0.184      0.562
H23   -1.841  0.799   1.961   0.941      -0.323     -0.036
H24   -1.824  -3.748  3.528   0.144      -0.682     2.190
H25   -1.283  -1.384  -1.901  -0.110     -0.163     0.156
H26   -2.360  -2.735  -1.511  0.072      -0.166     0.167
H27   -3.024  -1.226  -2.195  0.390      -0.237     0.573
H28   1.623   -0.759  1.943   0.216      -0.518     0.647
H29   3.355   -0.216  0.343   -0.430     0.272      -0.305

# COC(=O)[C@@H](Br)CCC(=O)O

Energy above the relaxed shape: 0.151 eV

atom  x (Å)   y (Å)   z (Å)   Fx (eV/Å)  Fy (eV/Å)  Fz (eV/Å)
C1    1.568   1.647   3.085   2.635      -2.424     -0.355
O2    1.469   1.034   1.793   -0.015     -0.068     -0.082
C3    0.320   0.390   1.577   0.059      0.021      -0.030
O4    -0.595  0.349   2.357   -0.019     0.002      0.024
C5    0.315   -0.276  0.219   -0.008     0.012      0.016
Br6   1.295   -1.958  0.444   0.000      -0.002     0.002
C7    -1.094  -0.527  -0.275  0.016      -0.005     0.010
C8    -1.166  -1.195  -1.635  -0.012     -0.036     -0.007
C9    -0.624  -0.338  -2.744  0.025      0.050      0.005
O10   -0.214  0.789   -2.629  -0.012     -0.028     0.001
O11   -0.651  -0.981  -3.927  -0.019     -0.029     0.003
H12   2.544   2.116   3.109   0.030      -0.054     0.008
H13   1.482   0.892   3.862   0.066      -0.043     0.001
H14   0.843   2.325   3.202   -2.748     2.565      0.419
H15   0.908   0.301   -0.482  -0.004     0.000      0.004
H16   -1.622  -1.128  0.463   -0.003     0.002      -0.003
H17   -1.590  0.444   -0.317  -0.004     0.004      -0.002
H18   -2.201  -1.432  -1.887  0.012      0.003      -0.002
H19   -0.626  -2.143  -1.646  -0.008     0.016      -0.002
H20   -0.297  -0.366  -4.581  0.011      0.016      -0.010

# CN(/C=C\[C@@H]1CO1)CB(O)O

Energy above the relaxed shape: 0.552 eV

atom  x (Å)   y (Å)   z (Å)   Fx (eV/Å)  Fy (eV/Å)  Fz (eV/Å)
C1    -0.627  -0.526  -1.658  0.559      1.520      -0.738
N2    -1.104  0.393   -0.653  -1.133     -2.176     1.983
C3    -1.398  -0.058  0.676   1.237      -0.006     -2.509
C4    -0.983  -1.200  1.269   -0.482     0.419      0.891
C5    0.104   -2.102  0.831   -0.840     0.409      -0.871
C6    1.327   -2.202  1.562   0.442      1.336      3.634
O7    1.343   -1.443  0.409   -0.278     0.473      -1.140
C8    -0.844  1.763   -0.845  0.458      2.374      1.639
B9    0.644   2.254   -0.461  0.553      -1.341     -0.092
O10   1.596   1.384   0.066   -0.487     2.059      -0.493
O11   0.998   3.539   -0.755  2.355      0.030      0.977
H12   -0.918  -0.140  -2.659  0.111      -0.211     0.592
H13   -1.025  -1.489  -1.538  -0.842     -1.167     0.303
H14   0.450   -0.638  -1.642  0.423      0.051      -0.139
H15   -2.003  0.645   1.198   -0.460     0.323      0.418
H16   -1.424  -1.364  2.266   0.373      -0.114     -0.541
H17   -0.132  -2.928  0.190   -0.111     -0.299     -0.320
H18   1.917   -3.088  1.554   0.345      -0.533     0.044
H19   1.356   -1.560  2.527   0.202      -1.298     -1.510
H20   -1.056  2.080   -1.843  -0.254     0.045      -0.861
H21   -1.528  2.405   -0.200  0.484      -0.823     -0.606
H22   1.330   0.494   0.262   -0.350     -0.854     0.080
H23   1.966   3.670   -0.462  -2.306     -0.216     -0.740

# O=C(Br)Cc1ccccc1

Energy above the relaxed shape: 0.160 eV

atom  x (Å)   y (Å)   z (Å)   Fx (eV/Å)  Fy (eV/Å)  Fz (eV/Å)
O1    -0.070  2.725   -2.126  0.038      -0.021     -0.005
C2    0.658   2.141   -1.401  -0.125     0.088      0.028
Br3   2.342   1.385   -2.080  -0.011     0.000      0.024
C4    0.446   1.842   0.063   -1.727     1.408      0.740
C5    0.042   0.400   0.247   -0.080     0.069      0.012
C6    -1.239  -0.011  -0.122  0.020      0.003      -0.011
C7    -1.618  -1.339  0.021   0.010      -0.018     0.004
C8    -0.719  -2.269  0.535   0.007      -0.003     0.011
C9    0.558   -1.865  0.904   -0.031     0.020      -0.023
C10   0.939   -0.535  0.757   0.019      0.008      0.014
H11   1.369   2.053   0.599   -0.047     0.056      0.038
H12   -0.420  2.580   0.440   1.927      -1.609     -0.838
H13   -1.936  0.713   -0.525  -0.005     0.007      0.003
H14   -2.613  -1.647  -0.267  -0.005     -0.004     -0.002
H15   -1.014  -3.302  0.648   0.000      0.008      0.000
H16   1.259   -2.582  1.304   0.015      -0.014     0.006
H17   1.936   -0.222  1.036   -0.003     0.002      -0.002

# NC(=O)[C@@H](O)/C=C\C=O

Energy above the relaxed shape: 5.355 eV

atom  x (Å)   y (Å)   z (Å)   Fx (eV/Å)  Fy (eV/Å)  Fz (eV/Å)
N1    -0.834  -0.944  1.621   4.044      -0.965     -9.905
C2    -0.855  0.361   1.277   -0.554     -2.469     -2.061
O3    -1.333  1.203   1.945   -1.291     3.040      3.699
C4    -0.559  0.864   -0.130  3.974      -8.002     -0.614
O5    -0.928  2.029   -0.292  -3.687     10.128     1.514
C6    1.035   0.734   -0.459  -9.534     13.090     8.998
C7    1.405   -0.227  -0.978  11.664     -12.817    -9.765
C8    0.944   -1.524  -1.564  -8.353     4.949      10.193
O9    -0.076  -2.044  -1.027  2.169      0.102      -1.866
H10   -1.192  -1.282  2.372   -2.866     -2.001     6.019
H11   -0.700  -1.730  0.740   -0.261     3.284      3.195
H12   -1.020  0.176   -0.884  -0.015     0.136      0.701
H13   -1.278  2.536   0.627   1.407      -2.709     -2.958
H14   1.443   1.655   -0.014  0.731      -0.730     -0.767
H15   2.610   -0.118  -1.288  -2.493     -0.689     0.688
H16   1.439   -1.930  -2.221  5.061      -4.349     -7.072

# C=Cc1cccc(CP(C)C)c1

Energy above the relaxed shape: 1.257 eV

atom  x (Å)   y (Å)   z (Å)   Fx (eV/Å)  Fy (eV/Å)  Fz (eV/Å)
C1    -0.374  0.078   -3.715  -0.160     5.753      -2.080
C2    -0.380  -0.876  -2.911  0.859      -10.372    -2.572
C3    -0.440  -1.190  -1.558  -0.326     1.372      2.825
C4    -0.137  -2.417  -0.964  0.057      -0.102     -0.431
C5    -0.192  -2.565  0.417   -0.025     0.046      -0.085
C6    -0.545  -1.490  1.220   0.002      0.029      0.041
C7    -0.856  -0.250  0.653   -0.072     0.133      0.039
C8    -1.205  0.922   1.516   -0.016     -0.011     0.027
P9    0.198   2.029   2.044   -0.004     0.008      0.016
C10   0.989   2.397   0.429   0.022      -0.004     0.011
C11   1.402   0.797   2.676   0.003      0.005      0.004
C12   -0.807  -0.122  -0.733  -0.076     -0.081     0.837
H13   -0.313  0.067   -4.792  -0.001     -0.335     0.184
H14   -0.438  1.044   -3.233  0.006      0.717      -0.426
H15   -0.270  -1.999  -3.560  -0.280     2.823      1.714
H16   0.141   -3.255  -1.590  -0.006     0.029      -0.033
H17   0.038   -3.522  0.865   -0.004     0.021      -0.031
H18   -0.593  -1.610  2.295   0.001      0.002      -0.011
H19   -1.683  0.590   2.440   -0.002     0.006      -0.003
H20   -1.920  1.573   1.009   0.009      -0.009     0.006
H21   0.328   3.017   -0.175  -0.014     0.005      -0.012
H22   1.248   1.496   -0.128  0.000      0.004      -0.004
H23   1.898   2.969   0.620   -0.001     -0.009     -0.003
H24   1.029   0.353   3.599   0.000      0.002      -0.002
H25   1.608   0.005   1.956   0.007      -0.007     -0.005
H26   2.332   1.316   2.908   -0.006     0.001      0.003
H27   -1.079  0.827   -1.179  0.030      -0.027     -0.001

# O=C(O)/N=C\C=C/[N+](=O)[O-]

Energy above the relaxed shape: 1.162 eV

atom  x (Å)   y (Å)   z (Å)   Fx (eV/Å)  Fy (eV/Å)  Fz (eV/Å)
O1    -2.348  -1.434  1.019   0.000      -0.007     -0.023
C2    -1.759  -1.623  -0.013  -0.012     0.017      0.044
O3    -1.343  -2.824  -0.439  0.017      0.026      -0.026
N4    -1.492  -0.646  -0.976  0.010      0.052      -0.082
C5    -0.582  0.228   -0.784  0.048      -0.074     0.111
C6    0.271   0.262   0.410   0.023      -0.078     0.218
C7    1.329   1.036   0.665   -0.437     0.187      -1.368
N8    1.840   2.039   -0.376  6.206      -0.375     16.886
O9    1.497   2.085   -1.394  -4.167     0.970      -13.303
O10   2.738   2.760   0.256   -1.695     -0.916     -2.170
H11   -1.623  -3.459  0.231   -0.012     -0.013     0.016
H12   -0.442  0.981   -1.545  -0.095     -0.038     -0.044
H13   -0.007  -0.412  1.211   -0.053     -0.024     -0.006
H14   1.874   1.011   1.594   0.167      0.272      -0.252